Bonds broken and formed (calculated, gas phase, 298.15 K, bond dissociation enthalpies in kJ/mol, from a machine-learned potential, ±2 kJ/mol)

CC(=CP(C)C)S(C)=O + chloromethane, CCl → methane, C + CC(=CP(C)C)S(=O)CCl
Broken: H-C in CC(=CP(C)C)S(C)=O 426, C-Cl in chloromethane, CCl 350
Formed: H-C in methane, C 438, C-Cl in CC(=CP(C)C)S(=O)CCl 341
ΔH = 776 - 779 = -3 kJ/mol

CC(=CS)c1ccc(N)cc1 + hydrogen peroxide, OO → Nc1ccc(O)cc1 + CC(O)=CS
Broken: C-C in CC(=CS)c1ccc(N)cc1 478, O-O in hydrogen peroxide, OO 210
Formed: C-O in Nc1ccc(O)cc1 462, C-O in CC(O)=CS 472
ΔH = 688 - 934 = -246 kJ/mol

CC(=Cc1ccc(C#N)cc1)C1CO1 + hydrogen sulfide, S → N#Cc1ccc(S)cc1 + isopropenyloxirane, C=C(C)C1CO1
Broken: C-C in CC(=Cc1ccc(C#N)cc1)C1CO1 488, S-H in hydrogen sulfide, S 380
Formed: C-S in N#Cc1ccc(S)cc1 369, C-H in isopropenyloxirane, C=C(C)C1CO1 469
ΔH = 868 - 838 = 30 kJ/mol